Geometry and vibrations (calculated, gas phase, Å, at the energy minimum):

CN(C)c1c(/N=N\c2ncno2)cc(N)cc1Nc1ccccc1, C16H17N7O

Harmonic vibrations (cm^-1): 11, 36, 40, 44, 49, 67, 77, 92, 130, 145, 165, 201, 214, 234, 242, 252, 262, 291, 295, 315, 322, 335, 391, 417, 448, 468, 491, 500, 519, 558, 577, 586, 596, 615, 624, 640, 647, 663, 699, 708, 721, 744, 771, 774, 824, 838, 854, 865, 892, 908, 917, 923, 965, 967, 984, 998, 1000, 1016, 1023, 1046, 1051, 1073, 1105, 1122, 1131, 1160, 1171, 1187, 1190, 1198, 1204, 1238, 1251, 1253, 1281, 1311, 1313, 1330, 1340, 1358, 1394, 1442, 1447, 1473, 1490, 1490, 1498, 1501, 1514, 1516, 1529, 1538, 1565, 1567, 1592, 1627, 1635, 1646, 1658, 1670, 2995, 3002, 3074, 3079, 3119, 3133, 3175, 3184, 3187, 3194, 3198, 3208, 3213, 3271, 3546, 3567, 3670
Zero-point energy: 202.8 kcal/mol
Entropy at 298.15 K (vibrations below 60 cm^-1 counted as 60): 637.6 J/(mol K)
Rotational constants (GHz): 0.462, 0.136, 0.121

41
C16H17N7O
H 1.261 1.917 -0.771
C 2.633 -1.307 -2.671
H -3.322 -1.718 -0.504
H 0.976 3.853 0.572
N -2.813 -0.170 1.834
H -2.403 -3.082 -1.174
O -1.963 1.396 4.614
C -1.794 0.333 3.835
H -2.367 -2.591 1.682
H -0.628 -2.365 1.940
C -1.660 0.368 1.175
N 0.030 3.617 0.821
N 0.751 -0.684 -1.323
H 4.264 -1.807 -3.956
H -1.213 -3.692 0.921
H 4.151 0.319 -5.232
H 2.410 1.985 -4.657
N -0.781 1.497 5.375
C -0.282 2.266 0.670
C -0.988 -0.434 0.260
C 1.581 0.823 -3.068
H 0.882 0.263 5.387
H -0.222 4.003 1.715
C 3.518 -1.065 -3.711
C 1.655 -0.365 -2.335
N -0.680 -0.303 4.005
C 3.457 0.127 -4.427
N -1.261 -1.814 0.025
C -1.382 -2.655 1.211
H 2.692 -2.227 -2.105
C -2.355 -2.024 -0.918
H -1.932 2.315 2.055
H -2.163 -1.455 -1.826
N -2.915 -0.090 3.074
H 0.504 -1.654 -1.185
C 0.423 1.485 -0.244
C -0.089 0.471 4.972
C 2.484 1.063 -4.098
H 0.802 1.540 -2.858
C -1.338 1.708 1.386
C 0.076 0.151 -0.463

C=C[C@@H](OC/C=C/c1ccco1)C(=O)O, C11H12O4

Harmonic vibrations (cm^-1): 26, 36, 43, 49, 74, 111, 112, 175, 198, 234, 244, 335, 348, 378, 424, 439, 485, 575, 604, 634, 661, 675, 715, 746, 748, 792, 813, 832, 881, 899, 904, 931, 959, 960, 985, 996, 1010, 1013, 1033, 1078, 1103, 1146, 1177, 1187, 1223, 1229, 1292, 1298, 1300, 1310, 1317, 1326, 1349, 1397, 1420, 1429, 1464, 1500, 1532, 1610, 1695, 1719, 1851, 3024, 3044, 3080, 3147, 3169, 3171, 3180, 3243, 3258, 3270, 3293, 3674
Zero-point energy: 133.8 kcal/mol
Entropy at 298.15 K (vibrations below 60 cm^-1 counted as 60): 511.6 J/(mol K)
Rotational constants (GHz): 1.062, 0.285, 0.257

27
C11H12O4
C -0.402 -1.131 -0.830
H 1.921 2.184 -2.126
H 1.408 -0.839 -1.931
C 1.073 -1.319 -1.006
O 2.646 2.137 1.779
H -2.732 0.244 2.481
H 1.312 -2.380 -1.090
H -5.278 -0.781 -0.855
C 2.372 1.007 1.500
C -3.131 -0.075 1.534
C -0.981 -0.703 0.297
H 1.099 1.086 -0.194
H -1.016 -1.379 -1.687
H 4.093 0.553 -0.695
H 3.696 2.023 -2.615
H -0.378 -0.456 1.162
O -3.232 -0.841 -0.560
O 1.840 -0.834 0.085
O 2.316 0.027 2.411
H 2.096 -0.787 1.931
C 2.898 1.762 -1.935
C -4.500 -0.581 -0.142
C -2.402 -0.527 0.475
C -4.500 -0.112 1.129
H -5.364 0.173 1.702
C 2.032 0.579 0.070
C 3.112 0.969 -0.889

COCCOC(=N)CCC#N, C7H12N2O2

Harmonic vibrations (cm^-1): 36, 51, 54, 96, 121, 156, 177, 226, 240, 281, 338, 353, 374, 442, 532, 548, 619, 682, 817, 835, 857, 881, 897, 977, 1008, 1049, 1056, 1081, 1120, 1146, 1174, 1195, 1204, 1239, 1248, 1278, 1325, 1351, 1361, 1388, 1425, 1440, 1475, 1483, 1484, 1490, 1502, 1512, 1526, 1717, 2296, 2987, 3000, 3050, 3066, 3070, 3078, 3089, 3124, 3135, 3140, 3152, 3533
Zero-point energy: 120.9 kcal/mol
Entropy at 298.15 K (vibrations below 60 cm^-1 counted as 60): 458.2 J/(mol K)
Rotational constants (GHz): 1.272, 0.987, 0.687

23
C7H12N2O2
C 1.797 0.308 1.460
C 1.799 1.285 0.370
H 1.798 -0.686 1.017
C -1.171 -0.539 -1.327
C 0.562 0.472 2.357
C -1.637 -1.180 -0.046
O 0.071 -1.102 -1.683
H 0.555 1.453 2.827
H -0.056 -0.581 -3.685
H 2.709 0.431 2.041
H 0.783 0.593 -2.639
N 1.765 2.061 -0.486
H 1.557 -0.955 -3.043
C 0.610 -0.470 -2.825
H -1.080 0.544 -1.198
H -1.920 -0.727 -2.108
O -0.697 -0.943 1.008
H -1.442 1.985 1.836
C -0.697 0.284 1.556
H -2.617 -0.800 0.234
N -1.630 1.117 1.347
H 0.605 -0.288 3.137
H -1.663 -2.261 -0.152

CS(=O)(=O)c1ccnc(C2CC2)c1, C9H11NO2S

Harmonic vibrations (cm^-1): 29, 50, 113, 122, 151, 203, 218, 252, 278, 315, 324, 370, 441, 462, 506, 539, 595, 628, 713, 762, 775, 793, 829, 836, 856, 894, 939, 947, 975, 978, 992, 1004, 1057, 1077, 1091, 1121, 1128, 1132, 1185, 1212, 1215, 1237, 1276, 1326, 1352, 1369, 1383, 1457, 1458, 1460, 1462, 1500, 1511, 1606, 1633, 3061, 3152, 3154, 3167, 3178, 3179, 3187, 3205, 3219, 3245, 3256
Zero-point energy: 118.9 kcal/mol
Entropy at 298.15 K (vibrations below 60 cm^-1 counted as 60): 455.8 J/(mol K)
Rotational constants (GHz): 1.725, 0.388, 0.350

24
C9H11NO2S
C -2.057 2.839 -0.213
C -0.532 0.845 0.347
H 1.061 -3.201 -1.867
C 0.662 0.207 -0.002
C -0.692 2.298 0.140
H 2.812 -3.074 -2.198
H 1.751 -1.669 -2.502
C -1.493 3.092 1.144
H 0.160 2.790 -0.304
O 3.312 -1.040 -0.279
H -0.211 -2.914 0.992
H -1.912 2.525 1.961
S 2.255 -2.005 -0.225
C 0.766 -1.155 0.221
H -2.846 2.106 -0.286
H -1.140 4.083 1.380
O 2.361 -3.169 0.603
C 1.922 -2.539 -1.875
C -0.290 -1.857 0.784
N -1.563 0.178 0.881
H -2.095 3.655 -0.917
H -2.288 -1.626 1.537
C -1.434 -1.132 1.094
H 1.493 0.761 -0.415

NC(=O)[C@@](N)(O)CCc1ccccc1, C10H14N2O2

Harmonic vibrations (cm^-1): 22, 34, 65, 75, 99, 158, 240, 269, 283, 310, 345, 381, 394, 410, 428, 475, 508, 519, 530, 590, 609, 629, 640, 711, 731, 762, 782, 796, 840, 859, 903, 925, 960, 987, 1004, 1019, 1028, 1050, 1070, 1090, 1111, 1134, 1162, 1172, 1198, 1219, 1238, 1300, 1305, 1320, 1340, 1353, 1365, 1392, 1465, 1488, 1490, 1503, 1533, 1609, 1633, 1654, 1671, 1764, 3032, 3051, 3086, 3107, 3167, 3167, 3184, 3193, 3206, 3497, 3580, 3586, 3690, 3725
Zero-point energy: 147.6 kcal/mol
Entropy at 298.15 K (vibrations below 60 cm^-1 counted as 60): 484.0 J/(mol K)
Rotational constants (GHz): 1.503, 0.327, 0.307

28
C10H14N2O2
C 0.120 -1.270 2.287
H -0.232 2.921 -3.101
N -0.173 1.947 -2.866
C -2.111 0.207 3.023
O 2.372 -0.387 -1.907
C 0.645 0.323 0.407
H 1.696 0.098 0.588
C 0.979 1.485 -2.341
H -0.855 -0.179 -1.062
H 0.323 -1.686 -3.030
C -1.796 -0.956 3.716
H 0.563 1.403 0.275
H 1.088 -0.653 -4.024
H -1.558 1.535 1.430
C -0.676 -1.694 3.345
C 1.023 -0.034 -2.104
C 0.196 -0.392 -0.866
H -0.421 -2.596 3.883
N 0.441 -0.705 -3.245
H -0.786 1.283 -3.305
H -2.413 -1.282 4.541
H 0.993 -1.845 2.006
O 1.919 2.189 -2.011
C -1.312 0.626 1.965
H 0.295 -1.472 -0.725
H -2.975 0.790 3.308
H 2.842 0.449 -1.769
C -0.188 -0.105 1.584

CS(=O)(=O)C/C(=N\[C@@H]1CCSC1)c1ccccc1, C13H17NO2S2

Harmonic vibrations (cm^-1): 29, 37, 48, 50, 64, 73, 113, 131, 166, 195, 203, 227, 243, 272, 327, 358, 396, 410, 416, 454, 477, 492, 507, 516, 555, 601, 626, 654, 700, 705, 716, 758, 768, 782, 829, 844, 859, 904, 909, 920, 940, 974, 980, 993, 1001, 1012, 1016, 1023, 1041, 1052, 1072, 1097, 1110, 1118, 1154, 1175, 1189, 1201, 1205, 1234, 1241, 1258, 1302, 1314, 1320, 1325, 1343, 1356, 1356, 1379, 1397, 1455, 1459, 1468, 1480, 1486, 1497, 1508, 1531, 1625, 1648, 1680, 3042, 3057, 3060, 3067, 3073, 3094, 3121, 3125, 3133, 3157, 3166, 3176, 3183, 3189, 3198, 3207, 3212
Zero-point energy: 178.1 kcal/mol
Entropy at 298.15 K (vibrations below 60 cm^-1 counted as 60): 569.5 J/(mol K)
Rotational constants (GHz): 0.478, 0.230, 0.176

35
C13H17NO2S2
C 1.406 -0.983 0.218
H -2.067 1.307 4.626
H -1.038 -2.041 -1.200
S 0.485 -2.480 0.552
H 2.143 -1.253 -0.533
O -0.511 -2.180 1.540
H 0.224 3.030 2.054
C -1.360 0.793 2.628
C 1.265 0.000 -2.627
C -1.134 1.130 -3.452
N -0.054 0.991 0.578
H -0.371 0.917 -5.451
H -2.072 1.563 -3.769
C 0.034 0.887 2.017
H 0.393 -2.972 -1.754
H -1.613 1.227 -1.355
C -0.886 0.938 -2.101
H -1.966 1.608 2.227
H 1.773 -0.070 -4.708
H -0.875 -3.772 -0.780
S 0.156 2.203 4.337
C 0.537 0.180 -0.209
C 0.635 2.171 2.583
H 1.929 -0.798 1.155
C -1.167 0.957 4.128
C -0.180 0.765 -4.398
C 1.021 0.205 -3.982
O 1.449 -3.511 0.797
H -0.850 0.022 4.586
H 1.720 2.188 2.504
H -1.830 -0.158 2.384
C 0.317 0.368 -1.671
C -0.342 -2.841 -0.964
H 0.613 0.031 2.372
H 2.215 -0.422 -2.331